**Calculated reaction enthalpies from bond strengths (gas phase, 298.15 K, bond dissociation enthalpies in kJ/mol, machine-learned potential, ±2 kJ/mol)**

CC(=O)OCC(O)(O)CC#N + S (hydrogen sulfide) → CS (methanethiol) + N#CCC(O)(O)COC=O: ΔH 56 kJ/mol
  broken: C-C in CC(=O)OCC(O)(O)CC#N 408, S-H in S (hydrogen sulfide) 380
  formed: C-S in CS (methanethiol) 311, C-H in N#CCC(O)(O)COC=O 421